# Calculated bond dissociation enthalpies (gas phase, 298.15 K, ±0.5 kcal/mol)

## Oc1ccccc1C(F)(F)F

bond: radicals formed | bond dissociation enthalpy (kcal/mol)
C-O: [OH] + FC(F)(F)c1[c]cccc1 | 111.4
C-C: Oc1[c]cccc1 + F[C](F)F | 109.7
C-F: Oc1ccccc1[C](F)F + [F] | 118.9
O-H: [O]c1ccccc1C(F)(F)F + [H] | 89.3
C-H: Oc1[c]cccc1C(F)(F)F + [H] | 114.1
C-H: Oc1c[c]ccc1C(F)(F)F + [H] | 113.0
C-H: Oc1cc[c]cc1C(F)(F)F + [H] | 114.3
C-H: Oc1ccc[c]c1C(F)(F)F + [H] | 112.9

## Oc1ccccc1F

C-O: [OH] + Fc1[c]cccc1 | 113.1
C-F: Oc1[c]cccc1 + [F] | 126.3
O-H: [O]c1ccccc1F + [H] | 88.8
C-H: Oc1[c]cccc1F + [H] | 115.0
C-H: Oc1c[c]ccc1F + [H] | 113.5
C-H: Oc1cc[c]cc1F + [H] | 113.9
C-H: Oc1ccc[c]c1F + [H] | 115.0

## Oc1ccccc1O

C-O: [OH] + Oc1[c]cccc1 | 112.4
O-H: [O]c1ccccc1O + [H] | 79.3
C-H: Oc1[c]cccc1O + [H] | 113.2
C-H: Oc1c[c]ccc1O + [H] | 113.4

## Sc1ccccc1-c1ccccc1

C-S: [SH] + [c]1ccccc1-c1ccccc1 | 86.7
C-C: Sc1[c]cccc1 + [c]1ccccc1 | 117.2
S-H: [S]c1ccccc1-c1ccccc1 + [H] | 81.4
C-H: Sc1[c]cccc1-c1ccccc1 + [H] | 113.0
C-H: Sc1c[c]ccc1-c1ccccc1 + [H] | 112.9
C-H: Sc1cc[c]cc1-c1ccccc1 + [H] | 113.3
C-H: Sc1ccc[c]c1-c1ccccc1 + [H] | 112.7
C-H: Sc1ccccc1-c1[c]cccc1 + [H] | 113.2
C-H: Sc1ccccc1-c1c[c]ccc1 + [H] | 112.6
C-H: Sc1ccccc1-c1cc[c]cc1 + [H] | 112.9

## Sc1ccccc1Br

C-S: [SH] + Brc1[c]cccc1 | 88.8
C-Br: Sc1[c]cccc1 + [Br] | 82.0
S-H: [S]c1ccccc1Br + [H] | 82.4
C-H: Sc1[c]cccc1Br + [H] | 112.6
C-H: Sc1c[c]ccc1Br + [H] | 113.3
C-H: Sc1cc[c]cc1Br + [H] | 113.5
C-H: Sc1ccc[c]c1Br + [H] | 113.4

## Sc1ccccc1Cc1ccccc1

C-S: [SH] + [c]1ccccc1Cc1ccccc1 | 89.2
C-C: Sc1[c]cccc1 + [CH2]c1ccccc1 | 92.3
C-C: [CH2]c1ccccc1S + [c]1ccccc1 | 91.6
S-H: [S]c1ccccc1Cc1ccccc1 + [H] | 81.3
C-H: Sc1[c]cccc1Cc1ccccc1 + [H] | 113.2
C-H: Sc1c[c]ccc1Cc1ccccc1 + [H] | 112.9
C-H: Sc1cc[c]cc1Cc1ccccc1 + [H] | 113.0
C-H: Sc1ccc[c]c1Cc1ccccc1 + [H] | 112.3
C-H: Sc1ccccc1[CH]c1ccccc1 + [H] | 84.3
C-H: Sc1ccccc1Cc1[c]cccc1 + [H] | 112.7
C-H: Sc1ccccc1Cc1c[c]ccc1 + [H] | 112.5
C-H: Sc1ccccc1Cc1cc[c]cc1 + [H] | 113.0